Tautomeric equilibria (calculated, gas phase, 298.15 K, ±1.7 to 4 kJ/mol)

tautomer A	tautomer B	ΔH (A to B) (kJ/mol)	ΔG (A to B) (kJ/mol)	B at equilibrium (%)
C=C(O)c1cccc(C=CCO)c1	CC(=O)c1cccc(C=CCO)c1	-52	-53	>99
NCCOC(=S)C=C(N)O	NCCOC(=S)CC(N)=O	-25	-28	>99
NCCOC(S)=CC(N)=O	NCCOC(=S)CC(N)=O	-39	-36	>99
N=C(O)CC(=S)OCCN	NCCOC(=S)CC(N)=O	-50	-54	>99
N=C(O)C=C(S)OCCN	NCCOC(=S)CC(N)=O	-107	-107	>99
CC(=O)CC=C(C=O)CC#N	CC(=O)C=CC(C=O)CC#N	16	15	<1
C=C(O)C=CC(C=O)CC#N	CC(=O)C=CC(C=O)CC#N	-40	-41	>99
C=C(O)C=CC(=CO)CC#N	CC(=O)C=CC(C=O)CC#N	-51	-54	>99
CC(=O)C=CC(=CO)CC#N	CC(=O)C=CC(C=O)CC#N	-7	-9	97
CCc1ccc2[nH]c(C(C)C)nc2c1	CCc1ccc2nc(C(C)C)[nH]c2c1	0	0	53
CCc1ccc2c(c1)NC(=C(C)C)N2	CCc1ccc2nc(C(C)C)[nH]c2c1	-87	-81	>99
C=C(O)OC1CC(Br)OC1=O	CC(=O)OC1CC(Br)OC1=O	-104	-108	>99
CC(=O)OC1=C(O)OC(Br)C1	CC(=O)OC1CC(Br)OC1=O	-95	-94	>99
C=C(O)OC1=C(O)OC(Br)C1	CC(=O)OC1CC(Br)OC1=O	-218	-219	>99
C=CCC=C(O)OC(C)C	C=CCCC(=O)OC(C)C	-109	-108	>99
O=C1CC=CN=C1CO	OCc1ncccc1O	-84	-80	>99
C=C(O)c1ccc2ccc(C(=N)O)cc2n1	CC(=O)c1ccc2ccc(C(N)=O)cc2n1	-81	-86	>99
CC(=O)c1ccc2ccc(C(=N)O)cc2n1	CC(=O)c1ccc2ccc(C(N)=O)cc2n1	-49	-51	>99
C=C(O)c1ccc2ccc(C(N)=O)cc2n1	CC(=O)c1ccc2ccc(C(N)=O)cc2n1	-32	-36	>99
O=Cc1nc2c([nH]1)C=CC(=NS(=O)(=O)C1CCSC1NO)C2	O=Cc1nc2cc(NS(=O)(=O)C3CCSC3NO)ccc2[nH]1	-72	-70	>99
O=CC1N=C2C=CC(=NS(=O)(=O)C3CCSC3NO)C=C2N1	O=Cc1nc2cc(NS(=O)(=O)C3CCSC3NO)ccc2[nH]1	-152	-151	>99
O=CC1=NC2=CCC(NS(=O)(=O)C3CCSC3NO)=CC2=N1	O=Cc1nc2cc(NS(=O)(=O)C3CCSC3NO)ccc2[nH]1	-142	-141	>99
O=CC1=NC2=CC=C(NS(=O)(=O)C3CCSC3NO)CC2=N1	O=Cc1nc2cc(NS(=O)(=O)C3CCSC3NO)ccc2[nH]1	-155	-151	>99
C=CCNC=CC(=C)O	C=CCNC=CC(C)=O	-79	-80	>99
C=CCN=CC=C(C)O	C=CCNC=CC(C)=O	-18	-22	>99
C=CCN=CCC(=C)O	C=CCNC=CC(C)=O	-73	-76	>99
C=CCN=CCC(C)=O	C=CCNC=CC(C)=O	-35	-32	>99
COC(O)=C(C)CCC1CC1	COC(=O)C(C)CCC1CC1	-117	-115	>99
CC(C)(C)c1cc(=S)nc(C(N)=O)[nH]1	CC(C)(C)c1cc(S)nc(C(N)=O)n1	-9	-11	99
CC(C)(C)c1cc(=S)nc(C(=N)O)[nH]1	CC(C)(C)c1cc(S)nc(C(N)=O)n1	-57	-60	>99
CC(C)(C)c1cc(=S)[nH]c(C(=N)O)n1	CC(C)(C)c1cc(S)nc(C(N)=O)n1	-28	-32	>99
CC(C)(C)c1cc(=S)[nH]c(C(N)=O)n1	CC(C)(C)c1cc(S)nc(C(N)=O)n1	21	18	<1